## Geometry, computed (gas phase, Å, at the energy minimum)

### NC/C(=N/O)c1ccc(F)cc1, C8H9FN2O

Rotational constants (GHz): 1.614, 0.580, 0.482

21
NC/C(=N/O)c1ccc(F)cc1 C8H9FN2O
N -0.460 2.719 -0.671
C -1.230 1.622 -1.244
C -1.321 0.394 -0.370
N -2.508 0.084 0.002
O -2.547 -1.062 0.811
C -0.069 -0.303 0.006
C 0.898 -0.554 -0.970
C 2.098 -1.176 -0.649
C 2.324 -1.524 0.669
F 3.482 -2.119 0.993
C 1.398 -1.278 1.668
C 0.197 -0.671 1.328
H 0.484 2.419 -0.467
H -0.871 3.005 0.209
H -2.243 1.963 -1.446
H -0.779 1.358 -2.200
H -3.491 -1.170 0.950
H 0.713 -0.275 -1.998
H 2.847 -1.387 -1.397
H 1.619 -1.564 2.685
H -0.541 -0.482 2.091

### NC/C(=N\O)c1ccc(F)cc1, C8H9FN2O

Rotational constants (GHz): 2.326, 0.477, 0.406

21
NC/C(=N\O)c1ccc(F)cc1 C8H9FN2O
N 0.203 1.861 2.428
C 0.649 1.795 1.038
C -0.305 1.089 0.103
N -1.414 1.611 -0.279
O -1.576 2.901 0.257
C -0.021 -0.273 -0.397
C -0.615 -0.740 -1.575
C -0.365 -2.022 -2.037
C 0.485 -2.837 -1.308
F 0.733 -4.078 -1.755
C 1.090 -2.414 -0.142
C 0.834 -1.123 0.307
H -0.680 2.353 2.465
H 0.030 0.930 2.785
H 1.622 1.313 1.002
H 0.780 2.814 0.679
H -2.418 3.169 -0.117
H -1.272 -0.084 -2.126
H -0.808 -2.392 -2.950
H 1.745 -3.081 0.398
H 1.303 -0.790 1.222

### COC[C@@H]1C[C@@H]1C(C)(C)C, C9H18O

Rotational constants (GHz): 1.924, 0.915, 0.753

28
COC[C@@H]1C[C@@H]1C(C)(C)C C9H18O
C -0.285 3.059 -1.516
O -0.793 1.966 -0.789
C -0.214 1.898 0.501
C -0.836 0.784 1.282
C 0.032 -0.035 2.208
C -0.611 -0.683 1.016
C 0.142 -1.345 -0.130
C 1.391 -0.601 -0.599
C -0.817 -1.486 -1.313
C 0.560 -2.734 0.357
H -0.508 4.007 -1.015
H -0.758 3.050 -2.494
H 0.801 2.981 -1.642
H -0.384 2.847 1.026
H 0.870 1.766 0.417
H -1.828 1.017 1.645
H -0.331 -0.273 3.196
H 1.094 0.160 2.153
H -1.487 -1.269 1.273
H 1.925 -1.225 -1.317
H 2.075 -0.390 0.223
H 1.132 0.330 -1.100
H -1.702 -2.056 -1.026
H -0.331 -2.010 -2.138
H -1.136 -0.504 -1.659
H -0.307 -3.307 0.690
H 1.256 -2.657 1.193
H 1.047 -3.292 -0.444

### COC[C@@H]1C[C@H]1C(C)(C)C, C9H18O

Rotational constants (GHz): 2.302, 0.698, 0.624

28
COC[C@@H]1C[C@H]1C(C)(C)C C9H18O
C 2.946 1.006 2.500
O 2.084 0.845 1.400
C 0.775 1.285 1.698
C -0.079 1.123 0.484
C -1.562 0.914 0.653
C -0.682 -0.217 0.200
C -0.739 -0.832 -1.188
C -1.833 -1.898 -1.196
C 0.616 -1.482 -1.465
C -1.035 0.191 -2.282
H 2.999 2.054 2.812
H 3.934 0.676 2.193
H 2.615 0.406 3.354
H 0.805 2.334 2.021
H 0.360 0.695 2.527
H 0.227 1.720 -0.364
H -2.211 1.385 -0.069
H -1.957 0.876 1.658
H -0.476 -0.956 0.968
H -1.639 -2.657 -0.437
H -1.882 -2.395 -2.167
H -2.808 -1.453 -0.990
H 1.413 -0.739 -1.430
H 0.625 -1.958 -2.447
H 0.837 -2.244 -0.716
H -0.271 0.966 -2.329
H -1.054 -0.311 -3.250
H -2.005 0.667 -2.139

### COC(=O)n1cccc1NN(C)C(F)(F)F, C8H10F3N3O2

Rotational constants (GHz): 0.971, 0.300, 0.256

26
COC(=O)n1cccc1NN(C)C(F)(F)F C8H10F3N3O2
C 0.124 -3.776 -1.993
O -0.701 -2.906 -1.206
C -0.087 -1.795 -0.804
O 1.059 -1.511 -1.065
N -0.934 -1.005 -0.053
C -2.308 -1.218 0.137
C -2.794 -0.157 0.827
C -1.715 0.751 1.091
C -0.590 0.207 0.547
N 0.735 0.626 0.602
N 0.851 2.006 0.836
C 0.912 2.787 -0.398
C 1.927 2.233 1.724
F 1.742 1.600 2.869
F 2.033 3.539 1.969
F 3.120 1.832 1.237
H 0.455 -3.268 -2.894
H -0.507 -4.621 -2.237
H 0.989 -4.092 -1.417
H -2.774 -2.100 -0.256
H -3.819 -0.028 1.127
H -1.749 1.676 1.636
H 1.305 0.275 -0.160
H 0.967 3.844 -0.157
H -0.009 2.596 -0.943
H 1.769 2.506 -1.017

### CC(=O)O[C@@H](C)C[Si](C)(C)C, C8H18O2Si

Rotational constants (GHz): 1.361, 0.593, 0.512

29
CC(=O)O[C@@H](C)C[Si](C)(C)C C8H18O2Si
C 1.354 -3.149 0.419
C 0.011 -2.484 0.488
O -1.039 -3.008 0.216
O 0.133 -1.204 0.882
C -1.095 -0.436 0.980
C -1.744 -0.715 2.318
C -0.706 1.016 0.779
Si 0.241 1.385 -0.811
C -0.492 0.373 -2.201
C 0.045 3.207 -1.180
C 2.059 1.002 -0.623
H 1.858 -3.062 1.379
H 1.230 -4.191 0.150
H 1.970 -2.644 -0.323
H -1.750 -0.773 0.176
H -2.665 -0.139 2.407
H -1.074 -0.420 3.126
H -1.987 -1.771 2.419
H -0.124 1.359 1.640
H -1.625 1.610 0.774
H 0.006 0.597 -3.146
H -1.554 0.587 -2.329
H -0.390 -0.697 -2.017
H -1.003 3.472 -1.324
H 0.586 3.485 -2.086
H 0.434 3.816 -0.363
H 2.498 1.587 0.187
H 2.601 1.246 -1.539
H 2.222 -0.051 -0.397